(GaAs)6 clusters (from a machine-learned potential, ±0.05 eV), computed:

| isomer | shape | neighbours per atom | relative energy (eV) |
| --- | --- | --- | --- |
| A | round | 2.8 | 0.0 |
| B | compact | 2.8 | 0.1 |
| C | compact | 2.8 | 0.1 |
| D | compact | 2.5 | 0.3 |
| E | compact | 3.0 | 0.4 |
| F | compact | 2.8 | 0.4 |

Isomer A (Å):
atom,x,y,z
Ga,-0.079,0.592,2.006
As,0.858,2.548,1.028
Ga,0.563,1.695,-1.342
Ga,0.687,-0.667,-0.714
Ga,-2.450,1.011,-1.166
As,-2.466,0.230,2.474
Ga,-1.579,-1.430,0.871
As,-1.659,-1.205,-1.515
As,-1.308,2.960,-2.210
Ga,-1.354,3.092,0.274
As,0.822,-1.669,1.482
As,-3.404,1.876,0.930

Neighbours:
As: 4 with 3 Ga, 2 with 1 As and 2 Ga
Ga: 4 with 3 As, 2 with 2 As

Isomer B (Å):
Ga 0.042 0.909 2.492
As 1.086 2.426 0.925
Ga 0.563 1.349 -1.980
Ga 0.961 -0.046 -0.034
Ga -2.367 0.860 -1.103
As -2.385 0.447 2.706
Ga -1.290 -1.234 1.248
As -1.150 -1.176 -1.165
As -1.362 2.754 -2.355
Ga -1.080 2.939 0.105
As 1.081 -1.308 2.018
As -3.172 1.942 0.971

Neighbours:
As: 4 with 3 Ga, 2 with 1 As and 2 Ga
Ga: 5 with 3 As, 1 with 1 As

Isomer C (Å):
Ga (-0.92, -0.19, -0.89); Ga (-1.60, -1.09, 1.80); Ga (0.78, 2.79, 1.72); Ga (1.19, -0.05, 1.13); Ga (-2.86, 1.44, 2.59); As (-3.17, 0.64, -0.32); Ga (-1.47, 2.31, 0.66); As (-0.28, 0.62, 3.01); As (-3.96, -0.66, 1.60); As (2.42, 1.71, 0.07); As (0.05, -2.03, 0.26); As (0.32, 1.93, -1.16)

Neighbours:
As: 4 with 1 As and 2 Ga, 1 with 4 Ga, 1 with 3 Ga
Ga: 3 with 3 As, 3 with 2 As